**Enthalpies of isomers, calculated (gas phase, 298.15 K)**

C10H10O3 (±2 kJ/mol)

isomer                         enthalpy above the lowest of these (kJ/mol)
COCC(=O)c1cccc(C=O)c1          60
CC(=O)O[C@@H]1O[C@H]1c1ccccc1  44
O=C1OCC[C@@H]1Oc1ccccc1        0

C8H13NO3S (±1 kJ/mol)

isomer                               enthalpy above the lowest of these (kJ/mol)
CS(=O)(=O)[C@@H]1C=CCC[C@@H]1C(N)=O  7
CS(=O)(=O)[C@@H]1C=CCC[C@H]1C(N)=O   0

C5H6N2O2 (±1.7 kJ/mol)

isomer                  enthalpy above the lowest of these (kJ/mol)
C#CCCC(=N)[N+](=O)[O-]  445
CC#CCC(=N)[N+](=O)[O-]  440
N#C/C(C[C@@H]1CO1)=N\O  306
N#CC/C(=N\O)[C@@H]1CO1  292
COC(=O)C(=N)CC#N        49
NC(=O)C#CCC(N)=O        49
CC(=O)OC(=N)CC#N        11
N#CC(=N)CCC(=O)O        0

C10H16S (±2 kJ/mol)

isomer                          enthalpy above the lowest of these (kJ/mol)
C=CC[C@@H](C=C)C[C@@H](S)C=C    181
C1C[C@@H]2CSCC[C@]23C[C@@H]3C1  48
CC(C)(C)CCc1cccs1               0

C5H9NO3S (±0.8 kJ/mol)

isomer                        enthalpy above the lowest of these (kJ/mol)
C[S@@](=O)[C@H](C=O)CC(N)=O   1
C[S@@](=O)[C@@H](C=O)CC(N)=O  0

C12H17N3 (±1 kJ/mol)

isomer                         enthalpy above the lowest of these (kJ/mol)
C(=C/[C@@H]1CCNCNC1)/c1ccccn1  2
C(=C\[C@@H]1CCNCNC1)/c1ccccn1  0

C12H22N2OS (±1.1 kJ/mol)

isomer                                     enthalpy above the lowest of these (kJ/mol)
CC[C@@H]1CCCC[C@@H]2NN[C@H]3COCS[C@]123    65
CC[C@@H]1CCCC[C@@H]2NN[C@@H]3COCS[C@@]123  20
CC[C@@H]1CCCC[C@H]2NN[C@@H]3COCS[C@]123    5
CC[C@@H]1CCCC[C@@H]2NN[C@H]3COCS[C@@]123   0

C7H12F3NO (±0.9 kJ/mol)

isomer                        enthalpy above the lowest of these (kJ/mol)
C[C@@H]1CCCON[C@@H]1C(F)(F)F  2
C[C@@H]1CCCON[C@H]1C(F)(F)F   0